Reaction thermochemistry (computed, isolated molecules, 298.15 K, machine-learned potential, ±3 kJ/mol)

reaction: type, heat of reaction (kJ/mol)
- COCC(N)CN(C)C + ClCl (chlorine) = COCC(N)C(Cl)N(C)C + Cl (hydrogen chloride): chlorination of a saturated carbon, -151.5
- COCC(N)CN(C)C + ClCl (chlorine) = CN(C)CC(N)COCCl + Cl (hydrogen chloride): chlorination of a saturated carbon, -133.1
- COCC(N)CN(C)C + C (methane) = CCOC + CN(C)CCN: exchange of groups with methane, 24.3
- COCC(N)CN(C)C + C (methane) = CN(C)C (trimethylamine) + COCC(C)N: exchange of groups with methane, 14.9
- O=Cc1cc[nH]n1 + O (water) = OC(O)c1cc[nH]n1: hydration of the carbonyl group, -15.1
- O=Cc1cc[nH]n1 + [H][H] (hydrogen) = OCc1cc[nH]n1: hydrogenation of the C=O bond, -62.8
- O=Cc1cc[nH]n1 + O[N+](=O)[O-] (nitric acid) = O=Cc1n[nH]cc1[N+](=O)[O-] + O (water): nitration of the aromatic ring with nitric acid, -87.7
- O=Cc1cc[nH]n1 + CN (methylamine) = CN=Cc1cc[nH]n1 + O (water): imine formation with methylamine, -23.8
- CCOC(=O)c1cccc(F)c1 + O (water) = CCO (ethanol) + O=C(O)c1cccc(F)c1: hydrolysis of the C(=O)-O bond, 21.4
- CCOC(=O)c1cccc(F)c1 + ClCl (chlorine) = CCOC(=O)c1cc(F)cc(Cl)c1 + Cl (hydrogen chloride): chlorination of the aromatic ring, -118.0
- CCOC(=O)c1cccc(F)c1 + ClCl (chlorine) = CCOC(=O)c1cccc(F)c1Cl + Cl (hydrogen chloride): chlorination of the aromatic ring, -90.0
- CCOC(=O)c1cccc(F)c1 + ClCl (chlorine) = CC(Cl)OC(=O)c1cccc(F)c1 + Cl (hydrogen chloride): chlorination of a saturated carbon, -126.8